A distorted molecule, calculated positions (Å) and forces (eV/Å, ±0.009). Atoms in the order of the SMILES, hydrogens last

C=C(Br)/C=C/CF

Energy above the relaxed shape: 0.638 eV

atom	x (Å)	y (Å)	z (Å)	Fx (eV/Å)	Fy (eV/Å)	Fz (eV/Å)
C1	-1.061	2.020	-1.436	0.856	-4.154	0.675
C2	-0.333	1.518	-0.435	-0.475	-3.654	-0.594
Br3	0.364	2.629	0.813	0.823	1.028	1.247
C4	-0.126	-0.050	-0.242	0.109	4.857	0.365
C5	0.569	-0.551	0.754	0.164	-0.109	0.819
C6	0.717	-2.008	0.929	0.223	-1.056	-0.064
F7	0.049	-2.639	-0.122	0.131	-0.220	0.210
H8	-1.476	1.304	-2.129	-0.166	0.303	-0.234
H9	-1.131	3.008	-1.513	-0.674	3.765	-0.681
H10	-0.594	-0.584	-0.989	-0.773	-1.300	-1.320
H11	0.987	0.089	1.526	0.059	-0.045	-0.163
H12	1.792	-2.329	0.843	-1.005	0.255	0.433
H13	0.227	-2.374	1.870	0.730	0.330	-0.692

Bond to hydrogen, length, relaxed length, force on H away from its neighbour:
C1–H8 1.079 1.080 0.013
C1–H9 0.993 1.079 3.845
C4–H10 1.031 1.082 1.981
C5–H11 1.086 1.082 -0.120
C6–H12 1.125 1.091 -1.066
C6–H13 1.122 1.090 -1.007